## Electron affinities of radicals (calculated, gas phase, 298.15 K, ±2 kJ/mol)

radical: anion, electron affinity (kJ/mol)
- C=CC1=NN=C[N]1: C=Cc1nnc[n-]1, 311.5
- [O]P(=O)(O)Oc1cccc(CCl)c1: O=P([O-])(O)Oc1cccc(CCl)c1, 459.2